Distorted molecules: computed positions (Å), relaxed positions (Å), forces (eV/Å, ±0.009) and work on the way back, half of force times distance (eV); atoms in the order of the SMILES, hydrogens last

C#CC[C@@H](C(=O)O)c1ccc([N+](=O)[O-])cc1

atom  x (Å)   y (Å)   z (Å)   x0 (Å)  y0 (Å)  z0 (Å)  Fx (eV/Å)  Fy (eV/Å)  Fz (eV/Å)  work (eV)
C1    -1.797  -3.111  -0.316  -1.797  -3.111  -0.316  0.006      -0.019     -0.013     0.000
C2    -1.983  -2.085  0.287   -1.983  -2.085  0.287   -0.008     0.044      0.040      0.000
C3    -2.194  -0.820  0.986   -2.194  -0.820  0.986   -0.097     -0.027     -0.193     0.000
C4    -1.680  0.366   0.159   -1.680  0.366   0.159   -1.621     0.048      -2.925     0.000
C5    -1.968  1.659   0.890   -1.968  1.659   0.890   -0.115     0.062      -0.287     0.000
O6    -2.066  1.773   2.083   -2.066  1.773   2.083   0.013      -0.053     0.030      0.000
O7    -2.074  2.694   0.039   -2.074  2.694   0.039   0.005      0.033      0.065      0.000
C8    -0.193  0.269   -0.107  -0.193  0.269   -0.107  -0.120     -0.002     -0.220     0.000
C9    0.719   0.376   0.945   0.719   0.376   0.945   -0.061     0.016      0.038      0.000
C10   2.081   0.261   0.712   2.081   0.261   0.712   -0.009     -0.012     0.002      0.000
C11   2.513   0.037   -0.586  2.513   0.037   -0.586  0.003      -0.004     -0.058     0.000
N12   3.954   -0.083  -0.842  3.954   -0.083  -0.842  -0.011     0.001      -0.034     0.000
O13   4.707   0.003   0.116   4.707   0.003   0.116   0.022      0.001      0.021      0.000
O14   4.311   -0.261  -1.997  4.311   -0.261  -1.997  -0.007     -0.002     0.022      0.000
C15   1.635   -0.074  -1.651  1.635   -0.074  -1.651  -0.034     0.010      0.056      0.000
C16   0.274   0.045   -1.399  0.274   0.045   -1.399  0.082      -0.017     -0.033     0.000
H17   -1.634  -4.022  -0.835  -1.634  -4.022  -0.835  0.000      -0.006     -0.002     0.000
H18   -1.689  -0.833  1.951   -1.689  -0.833  1.951   0.033      0.029      -0.001     0.000
H19   -3.257  -0.685  1.189   -3.257  -0.685  1.189   0.019      0.001      0.003      0.000
H20   -2.303  0.405   -0.990  -2.198  0.398   -0.799  1.860      -0.102     3.472      0.430
H21   -2.211  3.484   0.579   -2.211  3.484   0.579   0.014      -0.009     -0.008     0.000
H22   0.362   0.557   1.950   0.362   0.557   1.950   0.011      0.001      0.001      0.000
H23   2.802   0.341   1.509   2.802   0.341   1.509   0.011      0.006      0.016      0.000
H24   2.015   -0.247  -2.645  2.015   -0.247  -2.645  0.011      -0.004     -0.012     0.000
H25   -0.430  -0.043  -2.215  -0.430  -0.043  -2.215  -0.004     0.006      0.019      0.000

Sum of the work: 0.430 eV. Energy above the relaxed shape: 0.529 eV

CSc1ccon1

atom  x (Å)   y (Å)   z (Å)   x0 (Å)  y0 (Å)  z0 (Å)  Fx (eV/Å)  Fy (eV/Å)  Fz (eV/Å)  work (eV)
C1    0.672   -2.081  -1.104  0.736   -2.070  -0.962  5.085      -4.908     10.994     0.916
S2    -0.405  -1.565  0.338   -0.387  -1.623  0.372   0.559      -0.538     -0.662     0.009
C3    -0.201  0.156   0.343   -0.252  0.107   0.303   4.220      -1.888     -5.346     0.046
C4    -1.004  0.996   0.948   -0.941  1.024   1.151   -3.476     1.568      8.857      0.811
C5    -0.475  2.236   0.746   -0.513  2.227   0.710   -3.984     2.166      0.514      0.057
O6    0.247   2.189   -0.261  0.350   2.088   -0.305  5.377      -0.616     -3.766     0.391
N7    0.679   0.835   -0.544  0.515   0.722   -0.564  -2.868     -0.706     1.880      0.256
H8    0.394   -1.684  -1.874  0.391   -1.649  -1.902  -3.199     4.012      -8.645     0.196
H9    1.742   -1.716  -0.786  1.739   -1.716  -0.747  -1.962     -0.729     -0.917     -0.015
H10   0.690   -3.240  -1.028  0.722   -3.155  -1.010  -0.236     2.145      -0.514     0.083
H11   -1.466  0.736   2.065   -1.629  0.807   1.946   0.564      0.569      -3.451     0.180
H12   -0.801  3.294   0.844   -0.729  3.237   1.008   -0.078     -1.075     1.054      0.114

Sum of the work: 3.044 eV. Energy above the relaxed shape: 2.895 eV

CC(C)/C=C\[C@@H](O)N(C)C

atom  x (Å)   y (Å)   z (Å)   x0 (Å)  y0 (Å)  z0 (Å)  Fx (eV/Å)  Fy (eV/Å)  Fz (eV/Å)  work (eV)
C1    -0.087  -0.210  2.705   -0.087  -0.210  2.705   -0.007     -0.003     -0.011     0.000
C2    -0.776  0.517   1.552   -0.776  0.517   1.552   0.016      0.012      -0.014     0.000
C3    -1.773  1.542   2.092   -1.773  1.542   2.092   0.016      -0.015     0.002      0.000
C4    0.242   1.207   0.690   0.242   1.207   0.690   -0.006     0.013      0.022      0.000
C5    0.431   1.087   -0.626  0.431   1.087   -0.626  -0.008     0.003      0.011      0.000
C6    -0.313  0.172   -1.555  -0.313  0.172   -1.555  -0.100     -0.100     0.049      0.000
O7    -0.580  0.921   -2.721  -0.580  0.921   -2.721  -0.001     0.005      -0.045     0.000
N8    0.402   -1.045  -1.926  0.402   -1.045  -1.926  0.178      0.714      -0.609     0.000
C9    1.764   -0.734  -2.440  1.763   -0.799  -2.382  0.284      -4.612     3.932      0.264
C10   0.388   -2.027  -0.859  0.388   -2.027  -0.859  0.323      0.119      -0.151     0.000
H11   0.482   0.496   3.312   0.482   0.496   3.312   0.006      0.007      0.007      0.000
H12   -0.821  -0.690  3.350   -0.821  -0.690  3.350   -0.002     -0.007     0.006      0.000
H13   0.602   -0.971  2.340   0.602   -0.971  2.340   0.002      0.001      0.001      0.000
H14   -1.322  -0.218  0.960   -1.322  -0.218  0.960   -0.007     -0.008     -0.002     0.000
H15   -2.509  1.061   2.736   -2.509  1.061   2.736   -0.009     0.001      0.000      0.000
H16   -1.255  2.300   2.682   -1.255  2.300   2.682   0.005      0.012      0.005      0.000
H17   -2.296  2.047   1.281   -2.296  2.047   1.281   -0.007     0.000      -0.006     0.000
H18   0.877   1.911   1.224   0.877   1.911   1.224   -0.004     -0.011     -0.004     0.000
H19   1.199   1.686   -1.101  1.199   1.686   -1.101  0.005      0.008      0.001      0.000
H20   -1.246  -0.163  -1.095  -1.246  -0.163  -1.095  -0.026     0.025      0.023      0.000
H21   -0.902  0.289   -3.371  -0.902  0.289   -3.371  0.001      0.008      0.026      0.000
H22   2.444   -0.539  -1.561  2.444   -0.539  -1.561  -0.386     0.225      -0.846     0.000
H23   1.763   0.011   -3.107  1.763   0.011   -3.107  -0.106     2.664      -2.373     0.000
H24   2.140   -1.699  -2.866  2.140   -1.699  -2.866  -0.203     0.938      -0.017     0.000
H25   0.849   -2.946  -1.217  0.849   -2.946  -1.217  0.010      -0.025     0.004      0.000
H26   -0.640  -2.247  -0.572  -0.640  -2.247  -0.572  0.014      0.037      -0.036     0.000
H27   0.937   -1.691  0.032   0.937   -1.691  0.032   0.015      -0.014     0.023      0.000

Sum of the work: 0.264 eV. Energy above the relaxed shape: 0.247 eV

C=C[C@@H](CC)N/C=C/C(C)(C)C

atom  x (Å)   y (Å)   z (Å)   x0 (Å)  y0 (Å)  z0 (Å)  Fx (eV/Å)  Fy (eV/Å)  Fz (eV/Å)  work (eV)
C1    -2.326  -3.232  1.527   -2.320  -3.215  1.564   -0.138     0.204      0.463      0.010
C2    -2.574  -2.037  0.991   -2.585  -2.039  0.999   0.515      0.200      -0.476     -0.005
C3    -1.562  -1.131  0.287   -1.562  -1.173  0.330   0.504      -2.293     1.237      0.075
C4    -1.882  -0.982  -1.175  -1.880  -1.008  -1.160  -0.462     -0.744     -0.496     0.005
C5    -1.564  -2.265  -1.969  -1.584  -2.265  -1.962  -2.050     -0.487     0.663      0.023
N6    -1.547  0.109   0.976   -1.550  0.129   0.985   0.744      1.935      0.375      0.020
C7    -0.399  0.936   0.937   -0.401  0.915   0.919   0.717      -2.501     -2.596     0.049
C8    0.669   0.703   0.107   0.664   0.722   0.127   -0.603     1.190      1.294      0.026
C9    1.887   1.642   0.035   1.858   1.638   0.026   -1.319     -0.374     -0.940     0.024
C10   1.741   2.830   0.960   1.787   2.810   0.997   3.279      -1.836     2.735      0.144
C11   3.123   0.818   0.325   3.123   0.825   0.316   0.173      0.331      -1.086     0.006
C12   1.975   2.213   -1.405  1.941   2.179   -1.405  0.413      -1.541     -0.265     0.019
H13   -1.303  -3.589  1.604   -1.315  -3.613  1.579   -0.230     -0.233     -0.166     0.006
H14   -3.139  -3.795  2.007   -3.098  -3.807  2.024   0.570      0.191      -0.265     0.008
H15   -3.572  -1.644  1.024   -3.601  -1.656  0.992   -0.480     0.130      -0.100     0.008
H16   -0.560  -1.663  0.388   -0.579  -1.654  0.432   -0.791     0.566      -0.147     0.007
H17   -1.296  -0.165  -1.541  -1.303  -0.169  -1.548  0.263      0.527      -0.421     -0.001
H18   -2.944  -0.711  -1.293  -2.932  -0.731  -1.251  0.336      -0.064     0.058      0.004
H19   -2.161  -3.153  -1.554  -2.152  -3.117  -1.587  0.830      1.254      -0.598     0.036
H20   -0.535  -2.518  -1.915  -0.525  -2.522  -1.904  0.985      -0.181     0.066      0.006
H21   -1.844  -2.132  -3.014  -1.836  -2.129  -3.013  0.045      -0.090     0.020      0.000
H22   -1.948  0.118   1.892   -1.945  0.107   1.911   -0.265     -0.282     0.197      0.003
H23   -0.445  1.789   1.529   -0.445  1.776   1.573   -0.144     1.225      1.037      0.015
H24   0.689   -0.176  -0.523  0.697   -0.141  -0.529  0.069      0.001      -0.058     0.000
H25   2.676   3.426   0.911   2.675   3.433   0.886   -0.643     -0.022     -0.213     0.003
H26   0.910   3.409   0.811   0.914   3.436   0.804   -1.972     1.441      -0.618     0.018
H27   1.740   2.481   2.058   1.745   2.467   2.031   -0.216     0.385      -1.447     0.016
H28   3.203   -0.004  -0.392  3.201   -0.024  -0.365  -0.055     0.047      0.097      0.001
H29   3.131   0.414   1.304   3.108   0.440   1.336   -0.065     -0.343     1.014      0.013
H30   3.993   1.444   0.184   4.015   1.442   0.191   0.447      0.135      0.072      0.005
H31   2.031   1.391   -2.161  1.997   1.360   -2.125  0.086      0.467      0.600      0.002
H32   2.855   2.839   -1.537  2.828   2.803   -1.533  0.027      0.136      0.057      -0.003
H33   1.084   2.749   -1.641  1.061   2.778   -1.642  -0.573     0.624      -0.091     0.016

Sum of the work: 0.559 eV. Energy above the relaxed shape: 0.560 eV